# Bond strengths (computed, isolated molecules, 298.15 K, from a machine-learned potential, ±2 kJ/mol)

## CC(C)c1nc(C=O)co1

bond	radicals formed	bond dissociation enthalpy (kJ/mol)
C-H	CC(C)c1nc(C=O)[c]o1 + hydrogen atom, [H]	509.9
C-C	isopropyl radical, C[CH]C + O=Cc1co[c]n1	469.3
C-C	CC(C)c1n[c]co1 + formyl radical, [CH]=O	436.8
C-H	[CH2]C(C)c1nc(C=O)co1 + hydrogen atom, [H]	429.9
C-H	CC(C)c1nc([C]=O)co1 + hydrogen atom, [H]	384.2
C-H	C[C](C)c1nc(C=O)co1 + hydrogen atom, [H]	354.0
C-C	methyl radical, [CH3] + C[CH]c1nc(C=O)co1	320.8

## COC(=O)CCC(C)C(=O)O

bond	radicals formed	bond dissociation enthalpy (kJ/mol)
O-H	COC(=O)CCC(C)C([O])=O + hydrogen atom, [H]	458.2
C-O	COC(=O)CCC(C)[C]=O + hydroxyl radical, [OH]	457.5
C-H	[CH2]C(CCC(=O)OC)C(=O)O + hydrogen atom, [H]	428.5
C-O	methoxy radical, C[O] + CC(CC[C]=O)C(=O)O	422.9
C-H	COC(=O)C[CH]C(C)C(=O)O + hydrogen atom, [H]	422.0
C-H	[CH2]OC(=O)CCC(C)C(=O)O + hydrogen atom, [H]	415.8
C-C	CO[C]=O + [CH2]CC(C)C(=O)O	396.7
C-H	COC(=O)[CH]CC(C)C(=O)O + hydrogen atom, [H]	394.7
C-C	C[CH]CCC(=O)OC + O=[C]O	386.0
C-H	COC(=O)CC[C](C)C(=O)O + hydrogen atom, [H]	377.8
C-O	methyl radical, [CH3] + CC(CCC([O])=O)C(=O)O	368.0
C-C	[CH2]C(=O)OC + [CH2]C(C)C(=O)O	365.6
C-C	COC(=O)CC[CH]C(=O)O + methyl radical, [CH3]	348.9
C-C	[CH2]CC(=O)OC + C[CH]C(=O)O	346.3